Enthalpies of homolysis of NCc1ccc([N+](=O)[O-])cc1 (calculated, isolated molecules, 298.15 K, machine-learned potential, ±0.5 kcal/mol):

bond	radicals formed	enthalpy of homolysis (kcal/mol)
C-N	[NH2] + [CH2]c1ccc([N+](=O)[O-])cc1	72.8
C-C	[CH2]N + O=[N+]([O-])c1cc[c]cc1	96.4
N-H	[NH]Cc1ccc([N+](=O)[O-])cc1 + [H]	100.2
C-H	N[CH]c1ccc([N+](=O)[O-])cc1 + [H]	77.8
C-H	NCc1[c]cc([N+](=O)[O-])cc1 + [H]	113.8
C-H	NCc1c[c]c([N+](=O)[O-])cc1 + [H]	115.2
C-N	NCc1cc[c]cc1 + O=[N+][O-]	74.4